**Bond strengths, computed (gas phase, 298.15 K, ±0.5 kcal/mol)**

C#CN=CC=C

| bond | radicals formed | bond dissociation enthalpy (kcal/mol) |
| --- | --- | --- |
| C-H | [C]#CN=CC=C + hydrogen atom ([H]) | 121.3 |
| C-H | [CH]=CC=NC#C + hydrogen atom ([H]) | 112.1 |
| C-N | [C]#C + C=CC=[N] | 110.5 |
| C-C | [CH]=NC#C + vinyl radical ([CH]=C) | 108.2 |
| C-H | C#CN=[C]C=C + hydrogen atom ([H]) | 100.8 |
| C-H | C#CN=C[C]=C + hydrogen atom ([H]) | 100.8 |

C#CN=CC=CCOC

| bond | radicals formed | bond dissociation enthalpy (kcal/mol) |
| --- | --- | --- |
| C-H | [C]#CN=CC=CCOC + hydrogen atom ([H]) | 121.2 |
| C-H | C#CN=CC=[C]COC + hydrogen atom ([H]) | 110.9 |
| C-N | [C]#C + COCC=CC=[N] | 110.7 |
| C-C | [CH]=NC#C + [CH]=CCOC | 109.7 |
| C-H | C#CN=C[C]=CCOC + hydrogen atom ([H]) | 102.0 |
| C-H | C#CN=[C]C=CCOC + hydrogen atom ([H]) | 100.5 |
| C-C | [CH]=CC=NC#C + [CH2]OC | 98.9 |
| C-H | C#CN=CC=CCO[CH2] + hydrogen atom ([H]) | 96.8 |
| C-O | C#CN=CC=CC[O] + methyl radical ([CH3]) | 84.4 |
| C-H | C#CN=CC=C[CH]OC + hydrogen atom ([H]) | 73.9 |
| C-O | C#CN=CC=C[CH2] + methoxy radical (C[O]) | 64.2 |

C=C(C)C=CC=N

| bond | radicals formed | bond dissociation enthalpy (kcal/mol) |
| --- | --- | --- |
| C-C | C=[C]C + [CH]=CC=N | 114.4 |
| C-H | [CH]=C(C)C=CC=N + hydrogen atom ([H]) | 111.8 |
| C-H | C=C(C)C=[C]C=N + hydrogen atom ([H]) | 106.2 |
| C-C | [CH]=CC(=C)C + [CH]=N | 103.7 |
| C-H | C=C(C)[C]=CC=N + hydrogen atom ([H]) | 103.6 |
| N-H | C=C(C)C=CC=[N] + hydrogen atom ([H]) | 90.4 |
| C-H | C=C(C)C=C[C]=N + hydrogen atom ([H]) | 90.2 |
| C-H | [CH2]C(=C)C=CC=N + hydrogen atom ([H]) | 90.1 |
| C-C | C=[C]C=CC=N + methyl radical ([CH3]) | 89.1 |

C=C(C)C=CC=NSC

| bond | radicals formed | bond dissociation enthalpy (kcal/mol) |
| --- | --- | --- |
| C-C | C=[C]C + [CH]=CC=NSC | 115.7 |
| C-H | [CH]=C(C)C=CC=NSC + hydrogen atom ([H]) | 112.7 |
| C-C | [CH]=CC(=C)C + [CH]=NSC | 108.0 |
| C-H | C=C(C)[C]=CC=NSC + hydrogen atom ([H]) | 105.0 |
| C-H | C=C(C)C=[C]C=NSC + hydrogen atom ([H]) | 100.4 |
| C-H | C=C(C)C=C[C]=NSC + hydrogen atom ([H]) | 94.6 |
| C-H | [CH2]SN=CC=CC(=C)C + hydrogen atom ([H]) | 93.8 |
| C-H | [CH2]C(=C)C=CC=NSC + hydrogen atom ([H]) | 91.0 |
| C-C | C=[C]C=CC=NSC + methyl radical ([CH3]) | 85.6 |
| C-S | C=C(C)C=CC=N[S] + methyl radical ([CH3]) | 64.7 |
| N-S | C=C(C)C=CC=[N] + C[S] | 59.9 |